# Isomers (computed, isolated molecules, 298.15 K)

## C15H14FNO (±0.3 kcal/mol)

| isomer | relative enthalpy (kcal/mol) |
| --- | --- |
| Cc1ccc(C/C(=N\O)c2ccc(F)cc2)cc1 | 0.0 |
| Cc1ccc(C/C(=N/O)c2ccc(F)cc2)cc1 | 1.9 |

## C16H14N4O3 (±1 kcal/mol)

| isomer | relative enthalpy (kcal/mol) |
| --- | --- |
| Nc1cccc(C(=O)Nc2ncc([C@H](O)c3cccnc3)o2)c1 | 0.0 |
| C[C@](C=O)(c1ccccc1)N(C(=O)c1cocn1)c1ccn[nH]1 | 26.7 |
| COc1ccc2ccccc2c1/C=C(\NC(C)=O)c1nnno1 | 46.1 |
| NN[C@H](/C=C/c1ccc2ccnnc2c1)OC(=O)c1ccco1 | 61.3 |
| CN(c1c[nH]cn1)c1cccc2c([N+](=O)[O-])cc3c(c12)OCC3 | 71.5 |
| O/N=C/c1cc(/C=C/n2ccnn2)oc1[C@H](O)c1ccccc1 | 83.4 |

## C3H5NO2 (±0.16 kcal/mol)

| isomer | relative enthalpy (kcal/mol) |
| --- | --- |
| C/C(C=O)=N\O | 0.0 |
| C/C(C=O)=N/O | 4.3 |

## C11H16N2O3 (±0.3 kcal/mol)

| isomer | relative enthalpy (kcal/mol) |
| --- | --- |
| N#CC1([C@H](O)[C@H]2CCCC[C@@H]2[N+](=O)[O-])CC1 | 0.0 |
| N#CC1([C@H](O)[C@@H]2CCCC[C@@H]2[N+](=O)[O-])CC1 | 0.7 |
| N#CC1([C@H](O)[C@H]2CCCC[C@H]2[N+](=O)[O-])CC1 | 0.8 |
| N#CC1([C@H](O)[C@@H]2CCCC[C@H]2[N+](=O)[O-])CC1 | 3.0 |